# Vibrations (computed, gas phase, harmonic)

## C[C@H]1CCCC[C@@H]1[N+](=O)[O-], C7H13NO2

Harmonic vibrations (cm^-1): 42, 99, 169, 180, 227, 280, 292, 326, 375, 425, 434, 519, 539, 725, 750, 804, 846, 869, 890, 922, 938, 994, 1001, 1015, 1073, 1089, 1117, 1131, 1186, 1193, 1248, 1275, 1285, 1324, 1327, 1348, 1374, 1379, 1384, 1392, 1405, 1415, 1423, 1490, 1494, 1500, 1503, 1511, 1511, 1607, 3014, 3026, 3032, 3034, 3046, 3049, 3078, 3086, 3089, 3091, 3107, 3111, 3119
Zero-point energy: 126.6 kcal/mol
Entropy at 298.15 K (vibrations below 60 cm^-1 counted as 60): 400.1 J/(mol K)
Rotational constants (GHz): 2.071, 1.073, 0.832

## N#Cc1ccc([C@H]2C(=O)N[C@H]2S)cc1, C10H8N2OS

Harmonic vibrations (cm^-1): 30, 50, 61, 103, 123, 162, 236, 276, 276, 327, 364, 390, 406, 440, 496, 536, 550, 567, 631, 655, 662, 729, 779, 787, 844, 858, 870, 936, 966, 980, 994, 1007, 1026, 1043, 1131, 1152, 1186, 1202, 1216, 1227, 1276, 1310, 1330, 1344, 1355, 1380, 1442, 1550, 1608, 1661, 1856, 2281, 2691, 3079, 3090, 3186, 3197, 3212, 3213, 3621
Zero-point energy: 100.0 kcal/mol
Entropy at 298.15 K (vibrations below 60 cm^-1 counted as 60): 469.3 J/(mol K)
Rotational constants (GHz): 1.210, 0.361, 0.311